Conformers (computed, gas phase, atoms numbered as in the SMILES, hydrogens last, from a machine-learned potential, ±0.004 eV)

C=C[C@@H](S/C=C\Cl)c1ccc(OC)cc1:

conformer: shape, ΔE (eV)
1: C1-C2-C3-S4 117°; C2-C3-S4-C5 -58°; C3-S4-C5-C6 -175°; C2-C3-C8-C9 -62°; C10-C11-O12-C13 -180°, 0.000
2: C1-C2-C3-S4 116°; C2-C3-S4-C5 -59°; C3-S4-C5-C6 -173°; C2-C3-C8-C9 115°; C10-C11-O12-C13 179°, 0.001
3: C1-C2-C3-S4 -126°; C2-C3-S4-C5 -173°; C3-S4-C5-C6 178°; C2-C3-C8-C9 106°; C10-C11-O12-C13 -180°, 0.011
4: C1-C2-C3-S4 109°; C2-C3-S4-C5 172°; C3-S4-C5-C6 178°; C2-C3-C8-C9 -66°; C10-C11-O12-C13 180°, 0.018
5: C1-C2-C3-S4 -3°; C2-C3-S4-C5 74°; C3-S4-C5-C6 -172°; C2-C3-C8-C9 159°; C10-C11-O12-C13 179°, 0.028

C=C[C@@H](S/C=C/F)C(=O)OC:

1: C1-C2-C3-S4 109°; C2-C3-S4-C5 57°; C3-S4-C5-C6 -119°; C2-C3-C8-O9 -41°; C3-C8-O10-C11 177°, 0.000
2: C1-C2-C3-S4 105°; C2-C3-S4-C5 51°; C3-S4-C5-C6 111°; C2-C3-C8-O9 -36°; C3-C8-O10-C11 177°, 0.034
3: C1-C2-C3-S4 112°; C2-C3-S4-C5 167°; C3-S4-C5-C6 -119°; C2-C3-C8-O9 133°; C3-C8-O10-C11 -178°, 0.037
4: C1-C2-C3-S4 109°; C2-C3-S4-C5 -69°; C3-S4-C5-C6 -122°; C2-C3-C8-O9 -45°; C3-C8-O10-C11 178°, 0.040
5: C1-C2-C3-S4 115°; C2-C3-S4-C5 50°; C3-S4-C5-C6 -118°; C2-C3-C8-O9 130°; C3-C8-O10-C11 -178°, 0.046